Heats of reaction, calculated (gas phase, 298.15 K, from a machine-learned potential, ±0.04 eV):

{"reaction": "CCCOC(=O)c1cccc(OC(C)=O)c1 + nitric acid, O[N+](=O)[O-] -> CCCOC(=O)c1cc(OC(C)=O)ccc1[N+](=O)[O-] + water, O", "type": "nitration of the aromatic ring with nitric acid", "delta_h_ev": -1.024}
{"reaction": "CCCOC(=O)c1cccc(OC(C)=O)c1 + chlorine, ClCl -> CCCOC(=O)c1cccc(OC(=O)CCl)c1 + hydrogen chloride, Cl", "type": "chlorination of a saturated carbon", "delta_h_ev": -0.968}
{"reaction": "CCCOC(=O)c1cccc(SC)c1 + nitric acid, O[N+](=O)[O-] -> CCCOC(=O)c1cccc(SC)c1[N+](=O)[O-] + water, O", "type": "nitration of the aromatic ring with nitric acid", "delta_h_ev": -0.957}
{"reaction": "CCCOC(=O)c1cccc(SC)c1 + methane, C -> propane, CCC + COC(=O)c1cccc(SC)c1", "type": "exchange of groups with methane", "delta_h_ev": 0.247}
{"reaction": "CCCOC(=O)c1ccccc1 + chlorine, ClCl -> CCCOC(=O)c1ccccc1Cl + hydrogen chloride, Cl", "type": "chlorination of the aromatic ring", "delta_h_ev": -1.061}
{"reaction": "CCCOC(=O)c1ccccc1 + chlorine, ClCl -> CCCOC(=O)c1cccc(Cl)c1 + hydrogen chloride, Cl", "type": "chlorination of the aromatic ring", "delta_h_ev": -1.259}
{"reaction": "CCOC(=O)c1cccc(-c2ccccc2)c1 + methane, C -> ethane, CC + COC(=O)c1cccc(-c2ccccc2)c1", "type": "exchange of groups with methane", "delta_h_ev": 0.245}
{"reaction": "CCOC(=O)c1cccc(-c2ccccc2)c1 + chlorine, ClCl -> O=C(OCCCl)c1cccc(-c2ccccc2)c1 + hydrogen chloride, Cl", "type": "chlorination of a saturated carbon", "delta_h_ev": -1.173}
{"reaction": "CCOC(=O)c1cccc(C(=O)O)c1 + chlorine, ClCl -> O=C(O)c1cccc(C(=O)OCCCl)c1 + hydrogen chloride, Cl", "type": "chlorination of a saturated carbon", "delta_h_ev": -1.154}
{"reaction": "CCOC(=O)c1cccc(C(=O)O)c1 + chlorine, ClCl -> CC(Cl)OC(=O)c1cccc(C(=O)O)c1 + hydrogen chloride, Cl", "type": "chlorination of a saturated carbon", "delta_h_ev": -1.314}
{"reaction": "CCOC(=O)c1cccc(C(=O)OC)c1 + methane, C -> CCOC=O + COC(=O)c1cccc(C)c1", "type": "exchange of groups with methane", "delta_h_ev": 0.418}
{"reaction": "CCOC(=O)c1cccc(C(=O)OC)c1 + water, O -> ethanol, CCO + COC(=O)c1cccc(C(=O)O)c1", "type": "hydrolysis of the C(=O)-O bond", "delta_h_ev": 0.219}
{"reaction": "CCOC(=O)c1cccc(C(C)=O)c1 + chlorine, ClCl -> CC(=O)c1cccc(C(=O)OC(C)Cl)c1 + hydrogen chloride, Cl", "type": "chlorination of a saturated carbon", "delta_h_ev": -1.297}
{"reaction": "CCOC(=O)c1cccc(C(C)=O)c1 + hydrogen, [H][H] -> CCOC(=O)c1cccc(C(C)O)c1", "type": "hydrogenation of the C=O bond", "delta_h_ev": -0.530}
{"reaction": "CCOC(=O)c1cccc(C(F)(F)F)c1 + chlorine, ClCl -> CCOC(=O)c1cc(Cl)cc(C(F)(F)F)c1 + hydrogen chloride, Cl", "type": "chlorination of the aromatic ring", "delta_h_ev": -1.212}
{"reaction": "CCOC(=O)c1cccc(C(F)(F)F)c1 + water, O -> ethanol, CCO + O=C(O)c1cccc(C(F)(F)F)c1", "type": "hydrolysis of the C(=O)-O bond", "delta_h_ev": 0.229}
{"reaction": "CCOC(=O)c1cccc(C)c1 + water, O -> ethanol, CCO + Cc1cccc(C(=O)O)c1", "type": "hydrolysis of the C(=O)-O bond", "delta_h_ev": 0.210}
{"reaction": "CCOC(=O)c1cccc(C)c1 + methane, C -> ethane, CC + COC(=O)c1cccc(C)c1", "type": "exchange of groups with methane", "delta_h_ev": 0.244}
{"reaction": "CCOC(=O)c1cccc(C2CC2)c1 + nitric acid, O[N+](=O)[O-] -> CCOC(=O)c1cc(C2CC2)cc([N+](=O)[O-])c1 + water, O", "type": "nitration of the aromatic ring with nitric acid", "delta_h_ev": -1.312}
{"reaction": "CCOC(=O)c1cccc(C2CC2)c1 + chlorine, ClCl -> O=C(OCCCl)c1cccc(C2CC2)c1 + hydrogen chloride, Cl", "type": "chlorination of a saturated carbon", "delta_h_ev": -1.176}
{"reaction": "CCOC(=O)c1cccc(C=O)c1 + nitric acid, O[N+](=O)[O-] -> CCOC(=O)c1cccc(C=O)c1[N+](=O)[O-] + water, O", "type": "nitration of the aromatic ring with nitric acid", "delta_h_ev": -0.862}
{"reaction": "CCOC(=O)c1cccc(C=O)c1 + water, O -> CCOC(=O)c1cccc(C(O)O)c1", "type": "hydration of the carbonyl group", "delta_h_ev": -0.154}
{"reaction": "CCOC(=O)c1cccc(CN)c1 + methane, C -> ethane, CC + COC(=O)c1cccc(CN)c1", "type": "exchange of groups with methane", "delta_h_ev": 0.244}
{"reaction": "CCOC(=O)c1cccc(CN)c1 + nitric acid, O[N+](=O)[O-] -> CCOC(=O)c1ccc([N+](=O)[O-])c(CN)c1 + water, O", "type": "nitration of the aromatic ring with nitric acid", "delta_h_ev": -1.212}